# Tautomeric equilibria, computed (gas phase, 298.15 K, from a machine-learned potential, ±2 kJ/mol)

tautomer A	tautomer B	ΔH (A to B) (kJ/mol)	ΔG (A to B) (kJ/mol)
CCCC(O)=CCc1ccccc1	CCCC(=O)CCc1ccccc1	-44.8	-44.1
CCCC(O)=CCc1ccccc1	CCC=C(O)CCc1ccccc1	0.3	-0.1